## Conformers, computed (isolated molecules, atoms numbered as in the SMILES, hydrogens last, ±0.4 kJ/mol)

### C[C@@H](N(C)[C@]1(NCCN)NCCCO1)[P@@](C)CCCO

conformer	shape	energy above the lowest (kJ/mol)
1	C1-C2-N3-C4 52°; C2-N3-C5-N6 -73°; N3-C5-N6-C7 167°; C5-N6-C7-C8 111°; N6-C7-C8-N9 66°; N3 on C5 axial; N6 on C5 equatorial; hydrogen bond O20-H···N9 1.92 Å	0.00
2	C1-C2-N3-C4 44°; C2-N3-C5-N6 -170°; N3-C5-N6-C7 63°; C5-N6-C7-C8 177°; N6-C7-C8-N9 -179°	8.57
3	C1-C2-N3-C4 86°; C2-N3-C5-N6 179°; N3-C5-N6-C7 -54°; C5-N6-C7-C8 -173°; N6-C7-C8-N9 61°	12.21
4	C1-C2-N3-C4 38°; C2-N3-C5-N6 -168°; N3-C5-N6-C7 168°; C5-N6-C7-C8 -173°; N6-C7-C8-N9 179°	16.44
5	C1-C2-N3-C4 34°; C2-N3-C5-N6 -60°; N3-C5-N6-C7 -178°; C5-N6-C7-C8 161°; N6-C7-C8-N9 178°	23.89

### C[C@@H](N(N)[C@@]1(P(C)C)CCNC[C@@H](C(F)(F)F)C1)C(C)(C)C

conformer	shape	energy above the lowest (kJ/mol)
1	C1-C2-N3-N4 62°; C2-N3-N4-H27 -34°; C2-N3-C5-P6 -149°; N3-C5-P6-C7 59°; C12-C13-C14-F15 60°	0.00
2	C1-C2-N3-N4 36°; C2-N3-N4-H27 148°; C2-N3-C5-P6 -174°; N3-C5-P6-C7 40°; C12-C13-C14-F15 60°	1.77
3	C1-C2-N3-N4 36°; C2-N3-N4-H27 -31°; C2-N3-C5-P6 -52°; N3-C5-P6-C7 -90°; C12-C13-C14-F15 -172°	6.65
4	C1-C2-N3-N4 40°; C2-N3-N4-H27 149°; C2-N3-C5-P6 -60°; N3-C5-P6-C7 -87°; C12-C13-C14-F15 -52°	10.23
5	C1-C2-N3-N4 37°; C2-N3-N4-H27 -50°; C2-N3-C5-P6 103°; N3-C5-P6-C7 69°; C12-C13-C14-F15 -61°	17.48

### C[C@@H](N(N)[C@]1(P(C)C)CCNC[C@H](C(F)(F)F)C1)C(C)(C)C

conformer	shape	energy above the lowest (kJ/mol)
1	C1-C2-N3-N4 35°; C2-N3-N4-H27 150°; C2-N3-C5-P6 63°; N3-C5-P6-C7 -88°; C12-C13-C14-F15 58°	0.00
2	C1-C2-N3-N4 34°; C2-N3-N4-H27 -47°; C2-N3-C5-P6 -171°; N3-C5-P6-C7 30°; C12-C13-C14-F15 -62°	5.87
3	C1-C2-N3-N4 47°; C2-N3-N4-H27 80°; C2-N3-C5-P6 -66°; N3-C5-P6-C7 -79°; C12-C13-C14-F15 57°	10.56
4	C1-C2-N3-N4 50°; C2-N3-N4-H27 80°; C2-N3-C5-P6 -75°; N3-C5-P6-C7 -54°; C12-C13-C14-F15 -63°	21.37

### C[C@@H](N(O)CO)[C@@]1(CO)CSCN[C@H]1B(O)O

conformer	shape	energy above the lowest (kJ/mol)
1	C1-C2-N3-O4 47°; C2-N3-O4-H22 113°; C2-N3-C5-O6 65°; N3-C5-O6-H25 62°; C1-C2-C7-C8 77°; C2 on C7 equatorial; C8 on C7 axial; B15 on C14 axial; hydrogen bond O4-H···O16 2.18 Å	0.00
2	C1-C2-N3-O4 -75°; C2-N3-O4-H22 57°; C2-N3-C5-O6 172°; N3-C5-O6-H25 60°; C1-C2-C7-C8 -65°	12.94

### C[C@@H](N(O)CO)[C@]1(CO)CSCN[C@H]1B(O)O

conformer	shape	energy above the lowest (kJ/mol)
1	C1-C2-N3-O4 -89°; C2-N3-O4-H22 -81°; C2-N3-C5-O6 168°; N3-C5-O6-H25 56°; C1-C2-C7-C8 57°; C2 on C7 equatorial; C8 on C7 axial; B15 on C14 equatorial; hydrogen bond O4-H···O17 2.09 Å; hydrogen bond O16-H···N13 2.26 Å	0.00
2	C1-C2-N3-O4 50°; C2-N3-O4-H22 130°; C2-N3-C5-O6 -174°; N3-C5-O6-H25 -78°; C1-C2-C7-C8 -31°; C2 on C7 equatorial; C8 on C7 axial; B15 on C14 equatorial; hydrogen bond O9-H···O4 1.96 Å	13.35
3	C1-C2-N3-O4 30°; C2-N3-O4-H22 121°; C2-N3-C5-O6 -77°; N3-C5-O6-H25 -70°; C1-C2-C7-C8 53°; hydrogen bond O16-H···O6 2.00 Å	14.04
4	C1-C2-N3-O4 56°; C2-N3-O4-H22 119°; C2-N3-C5-O6 -172°; N3-C5-O6-H25 -70°; C1-C2-C7-C8 -47°; C2 on C7 equatorial; C8 on C7 axial; B15 on C14 equatorial; hydrogen bond O9-H···O16 1.95 Å; hydrogen bond N13-H···O9 2.12 Å	35.02
5	C1-C2-N3-O4 31°; C2-N3-O4-H22 127°; C2-N3-C5-O6 -82°; N3-C5-O6-H25 61°; C1-C2-C7-C8 47°; hydrogen bond O6-H···O17 2.12 Å	47.06

### C[C@@](N)(C#Cc1cc(Br)nc2nc(S)ccc12)B(O)O

conformer	shape	energy above the lowest (kJ/mol)
1	C1-C2-N3-H24 49°; N12-C13-S14-H27 0°; C1-C2-B18-O19 99°; C2-B18-O19-H30 2°; C2-B18-O20-H31 176°; hydrogen bond O19-H···N3 2.15 Å	0.00
2	C1-C2-N3-H24 52°; N12-C13-S14-H27 0°; C1-C2-B18-O19 91°; C2-B18-O19-H30 4°; C2-B18-O20-H31 -7°; hydrogen bond O19-H···N3 2.20 Å	4.51
3	C1-C2-N3-H24 67°; N12-C13-S14-H27 -1°; C1-C2-B18-O19 -18°; C2-B18-O19-H30 -177°; C2-B18-O20-H31 -180°	20.47
4	C1-C2-N3-H24 70°; N12-C13-S14-H27 0°; C1-C2-B18-O19 156°; C2-B18-O19-H30 179°; C2-B18-O20-H31 -177°	20.70
5	C1-C2-N3-H24 179°; N12-C13-S14-H27 0°; C1-C2-B18-O19 26°; C2-B18-O19-H30 175°; C2-B18-O20-H31 -174°	31.78